**Calculated conformers (isolated molecules, atoms numbered as in the SMILES, hydrogens last, ±0.4 kJ/mol)**

CO/C=C(/O)Cc1ccc([N+](=O)[O-])cc1:

{"conformer": "1", "shape": "C1-O2-C3-C4 137°; C3-C4-O5-H20 -5°; C3-C4-C6-C7 98°; C4-C6-C7-C8 95°; C9-C10-N11-O12 -1°", "relative_energy_kj_per_mol": 0.0}
{"conformer": "2", "shape": "C1-O2-C3-C4 128°; C3-C4-O5-H20 6°; C3-C4-C6-C7 -101°; C4-C6-C7-C8 -79°; C9-C10-N11-O12 1°", "relative_energy_kj_per_mol": 1.5}
{"conformer": "3", "shape": "C1-O2-C3-C4 134°; C3-C4-O5-H20 4°; C3-C4-C6-C7 -108°; C4-C6-C7-C8 -85°; C9-C10-N11-O12 -179°", "relative_energy_kj_per_mol": 1.5}
{"conformer": "4", "shape": "C1-O2-C3-C4 144°; C3-C4-O5-H20 -139°; C3-C4-C6-C7 114°; C4-C6-C7-C8 112°; C9-C10-N11-O12 1°", "relative_energy_kj_per_mol": 2.1}
{"conformer": "5", "shape": "C1-O2-C3-C4 151°; C3-C4-O5-H20 145°; C3-C4-C6-C7 -127°; C4-C6-C7-C8 -116°; C9-C10-N11-O12 -1°", "relative_energy_kj_per_mol": 2.6}

COC/C(O)=C/Br:

{"conformer": "1", "shape": "C1-O2-C3-C4 -179°; O2-C3-C4-O5 -180°; C3-C4-O5-H13 180°", "relative_energy_kj_per_mol": 0.0}
{"conformer": "2", "shape": "C1-O2-C3-C4 83°; O2-C3-C4-O5 -169°; C3-C4-O5-H13 -177°", "relative_energy_kj_per_mol": 1.3}
{"conformer": "3", "shape": "C1-O2-C3-C4 -66°; O2-C3-C4-O5 -61°; C3-C4-O5-H13 180°", "relative_energy_kj_per_mol": 2.3}
{"conformer": "4", "shape": "C1-O2-C3-C4 78°; O2-C3-C4-O5 -76°; C3-C4-O5-H13 179°", "relative_energy_kj_per_mol": 5.2}
{"conformer": "5", "shape": "C1-O2-C3-C4 174°; O2-C3-C4-O5 -69°; C3-C4-O5-H13 178°", "relative_energy_kj_per_mol": 5.5}

COC/C(O)=C\C1CC1:

{"conformer": "1", "shape": "C1-O2-C3-C4 -74°; O2-C3-C4-O5 -39°; C3-C4-O5-H15 14°; C4-C6-C7-C8 -133°; hydrogen bond O5-H···O2 2.11 Å", "relative_energy_kj_per_mol": 0.0}
{"conformer": "2", "shape": "C1-O2-C3-C4 73°; O2-C3-C4-O5 39°; C3-C4-O5-H15 -14°; C4-C6-C7-C8 -121°; hydrogen bond O5-H···O2 2.09 Å", "relative_energy_kj_per_mol": 0.9}
{"conformer": "3", "shape": "C1-O2-C3-C4 170°; O2-C3-C4-O5 -38°; C3-C4-O5-H15 21°; C4-C6-C7-C8 -133°; hydrogen bond O5-H···O2 2.03 Å", "relative_energy_kj_per_mol": 2.9}
{"conformer": "4", "shape": "C1-O2-C3-C4 70°; O2-C3-C4-O5 71°; C3-C4-O5-H15 -176°; C4-C6-C7-C8 -133°", "relative_energy_kj_per_mol": 12.3}
{"conformer": "5", "shape": "C1-O2-C3-C4 -67°; O2-C3-C4-O5 -57°; C3-C4-O5-H15 179°; C4-C6-C7-C8 -152°", "relative_energy_kj_per_mol": 12.9}